Enthalpies of isomers (calculated, isolated molecules, 298.15 K, from a machine-learned potential, ±0.7 kJ/mol)

**CHBrO2**

isomer	ΔH relative to the lowest isomer listed (kJ/mol)
[O-]/[O+]=C\Br	0.0
[O-]/[O+]=C/Br	12.7

**C6H12N2O**

isomer	ΔH relative to the lowest isomer listed (kJ/mol)
CC/N=C/CNC(C)=O	0.0
CC/N=C\CNC(C)=O	28.9